## Bonds broken and formed (computed, gas phase, 298.15 K, bond dissociation enthalpies in kJ/mol, ±2 kJ/mol)

[N-]=[N+]=CC(F)F + methane, C -> CC=[N+]=[N-] + FCF
Broken: C-C in [N-]=[N+]=CC(F)F 376, C-H in methane, C 438
Formed: C-C in CC=[N+]=[N-] 360, C-H in FCF 425
ΔH = 814 - 785 = 29 kJ/mol

CN(C)CC=CS + hydrogen peroxide, OO -> water, O + CN(C)CC(O)=CS
Broken: H-C in CN(C)CC=CS 454, O-O in hydrogen peroxide, OO 210
Formed: H-O in water, O 496, C-O in CN(C)CC(O)=CS 467
ΔH = 664 - 963 = -299 kJ/mol

CC(=O)CCNC(=O)CCl + hydrogen bromide, Br -> O=C(Br)CCl + CC(=O)CCN
Broken: C-N in CC(=O)CCNC(=O)CCl 422, Br-H in hydrogen bromide, Br 365
Formed: C-Br in O=C(Br)CCl 283, N-H in CC(=O)CCN 422
ΔH = 787 - 705 = 82 kJ/mol

NCN1C=CC=CC1 + water, O -> ON1C=CC=CC1 + methylamine, CN
Broken: N-C in NCN1C=CC=CC1 241, O-H in water, O 496
Formed: N-O in ON1C=CC=CC1 166, C-H in methylamine, CN 388
ΔH = 737 - 554 = 183 kJ/mol